**Calculated reaction enthalpies from bond strengths (gas phase, 298.15 K, bond dissociation enthalpies in kcal/mol, ±0.5 kcal/mol)**

CCOC(=O)CNC(C)=O + S → CC(=O)NCC(=O)S + CCO; broken C-O in CCOC(=O)CNC(C)=O 102.0, S-H in S 90.9; formed C-S in CC(=O)NCC(=O)S 75.4, O-H in CCO 104.8; ΔH 192.9 - 180.2 = 12.7 kcal/mol

C=CCC#CCBr + OO → OCBr + C=CCC#CO; broken C-C in C=CCC#CCBr 122.2, O-O in OO 50.1; formed C-O in OCBr 95.0, C-O in C=CCC#CO 120.9; ΔH 172.3 - 215.9 = -43.6 kcal/mol